Calculated bond strengths (gas phase, 298.15 K, some bonds left out, from a machine-learned potential, ±0.02 eV)

**CCOCN(C)c1ccncn1**

{"bond": "C-H", "radicals_formed": "CCOCN(C)c1[c]cncn1 + hydrogen atom, [H]", "bond_dissociation_enthalpy_ev": 4.894}
{"bond": "C-H", "radicals_formed": "CCOCN(C)c1ccn[c]n1 + hydrogen atom, [H]", "bond_dissociation_enthalpy_ev": 4.677}
{"bond": "C-H", "radicals_formed": "CCOCN(C)c1c[c]ncn1 + hydrogen atom, [H]", "bond_dissociation_enthalpy_ev": 4.642}
{"bond": "C-H", "radicals_formed": "[CH2]COCN(C)c1ccncn1 + hydrogen atom, [H]", "bond_dissociation_enthalpy_ev": 4.444}
{"bond": "C-N", "radicals_formed": "CCOC[N]C + [c]1ccncn1", "bond_dissociation_enthalpy_ev": 4.388}
{"bond": "C-H", "radicals_formed": "C[CH]OCN(C)c1ccncn1 + hydrogen atom, [H]", "bond_dissociation_enthalpy_ev": 4.156}
{"bond": "C-H", "radicals_formed": "CCO[CH]N(C)c1ccncn1 + hydrogen atom, [H]", "bond_dissociation_enthalpy_ev": 4.115}
{"bond": "C-H", "radicals_formed": "[CH2]N(COCC)c1ccncn1 + hydrogen atom, [H]", "bond_dissociation_enthalpy_ev": 4.071}
{"bond": "C-C", "radicals_formed": "methyl radical, [CH3] + [CH2]OCN(C)c1ccncn1", "bond_dissociation_enthalpy_ev": 3.817}
{"bond": "C-O", "radicals_formed": "ethyl radical, [CH2]C + CN(C[O])c1ccncn1", "bond_dissociation_enthalpy_ev": 3.752}
{"bond": "C-N", "radicals_formed": "CCOC[N]c1ccncn1 + methyl radical, [CH3]", "bond_dissociation_enthalpy_ev": 3.588}
{"bond": "C-N", "radicals_formed": "[CH2]OCC + C[N]c1ccncn1", "bond_dissociation_enthalpy_ev": 3.532}
{"bond": "C-O", "radicals_formed": "CC[O] + [CH2]N(C)c1ccncn1", "bond_dissociation_enthalpy_ev": 3.528}

**CCOCNc1ccc2c(NC(=O)c3ccccn3)[nH]cc2c1**

{"bond": "C-N", "radicals_formed": "CCOCNc1ccc2[c][nH]cc2c1 + [NH]C(=O)c1ccccn1", "bond_dissociation_enthalpy_ev": 5.201}
{"bond": "C-H", "radicals_formed": "CCOCNc1ccc2c(NC(=O)c3[c]cccn3)[nH]cc2c1 + hydrogen atom, [H]", "bond_dissociation_enthalpy_ev": 5.011}
{"bond": "C-H", "radicals_formed": "CCOCNc1ccc2c(NC(=O)c3cc[c]cn3)[nH]cc2c1 + hydrogen atom, [H]", "bond_dissociation_enthalpy_ev": 4.939}
{"bond": "C-H", "radicals_formed": "CCOCNc1[c]c2c[nH]c(NC(=O)c3ccccn3)c2cc1 + hydrogen atom, [H]", "bond_dissociation_enthalpy_ev": 4.871}
{"bond": "C-H", "radicals_formed": "CCOCNc1c[c]c2c(NC(=O)c3ccccn3)[nH]cc2c1 + hydrogen atom, [H]", "bond_dissociation_enthalpy_ev": 4.856}
{"bond": "C-H", "radicals_formed": "CCOCNc1[c]cc2c(NC(=O)c3ccccn3)[nH]cc2c1 + hydrogen atom, [H]", "bond_dissociation_enthalpy_ev": 4.852}
{"bond": "C-H", "radicals_formed": "CCOCNc1ccc2c(NC(=O)c3c[c]ccn3)[nH]cc2c1 + hydrogen atom, [H]", "bond_dissociation_enthalpy_ev": 4.824}
{"bond": "C-H", "radicals_formed": "CCOCNc1ccc2c(NC(=O)c3ccccn3)[nH][c]c2c1 + hydrogen atom, [H]", "bond_dissociation_enthalpy_ev": 4.786}
{"bond": "C-H", "radicals_formed": "CCOCNc1ccc2c(NC(=O)c3ccc[c]n3)[nH]cc2c1 + hydrogen atom, [H]", "bond_dissociation_enthalpy_ev": 4.691}
{"bond": "C-C", "radicals_formed": "CCOCNc1ccc2c(N[C]=O)[nH]cc2c1 + [c]1ccccn1", "bond_dissociation_enthalpy_ev": 4.529}
{"bond": "C-H", "radicals_formed": "[CH2]COCNc1ccc2c(NC(=O)c3ccccn3)[nH]cc2c1 + hydrogen atom, [H]", "bond_dissociation_enthalpy_ev": 4.442}
{"bond": "C-N", "radicals_formed": "CCOC[NH] + O=C(Nc1[nH]cc2c[c]ccc12)c1ccccn1", "bond_dissociation_enthalpy_ev": 4.338}
{"bond": "C-H", "radicals_formed": "C[CH]OCNc1ccc2c(NC(=O)c3ccccn3)[nH]cc2c1 + hydrogen atom, [H]", "bond_dissociation_enthalpy_ev": 4.076}
{"bond": "C-H", "radicals_formed": "CCO[CH]Nc1ccc2c(NC(=O)c3ccccn3)[nH]cc2c1 + hydrogen atom, [H]", "bond_dissociation_enthalpy_ev": 4.008}
{"bond": "C-C", "radicals_formed": "methyl radical, [CH3] + [CH2]OCNc1ccc2c(NC(=O)c3ccccn3)[nH]cc2c1", "bond_dissociation_enthalpy_ev": 3.753}
{"bond": "N-H", "radicals_formed": "CCOC[N]c1ccc2c(NC(=O)c3ccccn3)[nH]cc2c1 + hydrogen atom, [H]", "bond_dissociation_enthalpy_ev": 3.709}
{"bond": "C-O", "radicals_formed": "ethyl radical, [CH2]C + [O]CNc1ccc2c(NC(=O)c3ccccn3)[nH]cc2c1", "bond_dissociation_enthalpy_ev": 3.688}
{"bond": "C-O", "radicals_formed": "CC[O] + [CH2]Nc1ccc2c(NC(=O)c3ccccn3)[nH]cc2c1", "bond_dissociation_enthalpy_ev": 3.441}
{"bond": "N-H", "radicals_formed": "CCOCNc1ccc2c([N]C(=O)c3ccccn3)[nH]cc2c1 + hydrogen atom, [H]", "bond_dissociation_enthalpy_ev": 3.419}
{"bond": "N-H", "radicals_formed": "CCOCNc1ccc2c(c1)=C[N]C=2NC(=O)c1ccccn1 + hydrogen atom, [H]", "bond_dissociation_enthalpy_ev": 3.378}
{"bond": "C-N", "radicals_formed": "CCOCNc1ccc2c([NH])[nH]cc2c1 + O=[C]c1ccccn1", "bond_dissociation_enthalpy_ev": 3.192}
{"bond": "C-N", "radicals_formed": "[CH2]OCC + [NH]c1ccc2c(NC(=O)c3ccccn3)[nH]cc2c1", "bond_dissociation_enthalpy_ev": 2.939}

**CCOCOC1CC1C**

{"bond": "C-H", "radicals_formed": "CCOCOC1[CH]C1C + hydrogen atom, [H]", "bond_dissociation_enthalpy_ev": 4.731}
{"bond": "C-H", "radicals_formed": "CCOCOC1C[C]1C + hydrogen atom, [H]", "bond_dissociation_enthalpy_ev": 4.590}
{"bond": "C-H", "radicals_formed": "CCOCO[C]1CC1C + hydrogen atom, [H]", "bond_dissociation_enthalpy_ev": 4.513}
{"bond": "C-H", "radicals_formed": "[CH2]COCOC1CC1C + hydrogen atom, [H]", "bond_dissociation_enthalpy_ev": 4.445}
{"bond": "C-C", "radicals_formed": "CCOCOC1[CH]C1 + methyl radical, [CH3]", "bond_dissociation_enthalpy_ev": 4.284}
{"bond": "C-H", "radicals_formed": "[CH2]C1CC1OCOCC + hydrogen atom, [H]", "bond_dissociation_enthalpy_ev": 4.264}
{"bond": "C-H", "radicals_formed": "CCO[CH]OC1CC1C + hydrogen atom, [H]", "bond_dissociation_enthalpy_ev": 4.243}
{"bond": "C-H", "radicals_formed": "C[CH]OCOC1CC1C + hydrogen atom, [H]", "bond_dissociation_enthalpy_ev": 4.149}
{"bond": "C-O", "radicals_formed": "CCOC[O] + CC1[CH]C1", "bond_dissociation_enthalpy_ev": 4.066}
{"bond": "C-O", "radicals_formed": "CC[O] + [CH2]OC1CC1C", "bond_dissociation_enthalpy_ev": 3.870}
{"bond": "C-C", "radicals_formed": "methyl radical, [CH3] + [CH2]OCOC1CC1C", "bond_dissociation_enthalpy_ev": 3.818}
{"bond": "C-O", "radicals_formed": "ethyl radical, [CH2]C + CC1CC1OC[O]", "bond_dissociation_enthalpy_ev": 3.696}
{"bond": "C-O", "radicals_formed": "[CH2]OCC + CC1CC1[O]", "bond_dissociation_enthalpy_ev": 3.262}

**CCOCONC1(C#N)CCCCS1**

{"bond": "C-C", "radicals_formed": "CCOCON[C]1CCCCS1 + [C]#N", "bond_dissociation_enthalpy_ev": 4.682}
{"bond": "C-H", "radicals_formed": "[CH2]COCONC1(C#N)CCCCS1 + hydrogen atom, [H]", "bond_dissociation_enthalpy_ev": 4.440}
{"bond": "C-H", "radicals_formed": "CCOCONC1(C#N)C[CH]CCS1 + hydrogen atom, [H]", "bond_dissociation_enthalpy_ev": 4.324}
{"bond": "C-H", "radicals_formed": "CCOCONC1(C#N)[CH]CCCS1 + hydrogen atom, [H]", "bond_dissociation_enthalpy_ev": 4.313}
{"bond": "C-H", "radicals_formed": "CCOCONC1(C#N)CC[CH]CS1 + hydrogen atom, [H]", "bond_dissociation_enthalpy_ev": 4.285}
{"bond": "C-H", "radicals_formed": "CCO[CH]ONC1(C#N)CCCCS1 + hydrogen atom, [H]", "bond_dissociation_enthalpy_ev": 4.267}
{"bond": "C-H", "radicals_formed": "C[CH]OCONC1(C#N)CCCCS1 + hydrogen atom, [H]", "bond_dissociation_enthalpy_ev": 4.120}
{"bond": "C-H", "radicals_formed": "CCOCONC1(C#N)CCC[CH]S1 + hydrogen atom, [H]", "bond_dissociation_enthalpy_ev": 4.087}
{"bond": "C-O", "radicals_formed": "CC[O] + [CH2]ONC1(C#N)CCCCS1", "bond_dissociation_enthalpy_ev": 3.860}
{"bond": "C-C", "radicals_formed": "methyl radical, [CH3] + [CH2]OCONC1(C#N)CCCCS1", "bond_dissociation_enthalpy_ev": 3.794}
{"bond": "C-O", "radicals_formed": "ethyl radical, [CH2]C + N#CC1(NOC[O])CCCCS1", "bond_dissociation_enthalpy_ev": 3.655}
{"bond": "N-H", "radicals_formed": "CCOCO[N]C1(C#N)CCCCS1 + hydrogen atom, [H]", "bond_dissociation_enthalpy_ev": 3.602}
{"bond": "C-O", "radicals_formed": "[CH2]OCC + N#CC1(N[O])CCCCS1", "bond_dissociation_enthalpy_ev": 2.637}
{"bond": "C-N", "radicals_formed": "CCOCO[NH] + N#C[C]1CCCCS1", "bond_dissociation_enthalpy_ev": 2.410}
{"bond": "N-O", "radicals_formed": "CCOC[O] + N#CC1([NH])CCCCS1", "bond_dissociation_enthalpy_ev": 2.307}

**CCOCOc1cc(C(=O)NC2CCOC(NN)C2)nnn1**

{"bond": "C-H", "radicals_formed": "CCOCOc1[c]c(C(=O)NC2CCOC(NN)C2)nnn1 + hydrogen atom, [H]", "bond_dissociation_enthalpy_ev": 5.029}
{"bond": "N-H", "radicals_formed": "CCOCOc1cc(C(=O)[N]C2CCOC(NN)C2)nnn1 + hydrogen atom, [H]", "bond_dissociation_enthalpy_ev": 4.863}
{"bond": "C-N", "radicals_formed": "CCOCOc1cc([C]=O)nnn1 + [NH]C1CCOC(NN)C1", "bond_dissociation_enthalpy_ev": 4.543}
{"bond": "C-O", "radicals_formed": "CCOC[O] + NNC1CC(NC(=O)c2c[c]nnn2)CCO1", "bond_dissociation_enthalpy_ev": 4.453}
{"bond": "C-H", "radicals_formed": "[CH2]COCOc1cc(C(=O)NC2CCOC(NN)C2)nnn1 + hydrogen atom, [H]", "bond_dissociation_enthalpy_ev": 4.427}
{"bond": "C-H", "radicals_formed": "CCOCOc1cc(C(=O)NC2[CH]COC(NN)C2)nnn1 + hydrogen atom, [H]", "bond_dissociation_enthalpy_ev": 4.407}
{"bond": "C-H", "radicals_formed": "CCOCOc1cc(C(=O)NC2[CH]C(NN)OCC2)nnn1 + hydrogen atom, [H]", "bond_dissociation_enthalpy_ev": 4.380}
{"bond": "C-C", "radicals_formed": "CCOCOc1c[c]nnn1 + NNC1CC(N[C]=O)CCO1", "bond_dissociation_enthalpy_ev": 4.364}
{"bond": "C-H", "radicals_formed": "CCO[CH]Oc1cc(C(=O)NC2CCOC(NN)C2)nnn1 + hydrogen atom, [H]", "bond_dissociation_enthalpy_ev": 4.237}
{"bond": "C-H", "radicals_formed": "CCOCOc1cc(C(=O)NC2C[CH]OC(NN)C2)nnn1 + hydrogen atom, [H]", "bond_dissociation_enthalpy_ev": 4.222}
{"bond": "C-H", "radicals_formed": "C[CH]OCOc1cc(C(=O)NC2CCOC(NN)C2)nnn1 + hydrogen atom, [H]", "bond_dissociation_enthalpy_ev": 4.185}
{"bond": "C-H", "radicals_formed": "CCOCOc1cc(C(=O)N[C]2CCOC(NN)C2)nnn1 + hydrogen atom, [H]", "bond_dissociation_enthalpy_ev": 4.037}
{"bond": "C-H", "radicals_formed": "CCOCOc1cc(C(=O)NC2CCO[C](NN)C2)nnn1 + hydrogen atom, [H]", "bond_dissociation_enthalpy_ev": 4.033}
{"bond": "C-C", "radicals_formed": "methyl radical, [CH3] + [CH2]OCOc1cc(C(=O)NC2CCOC(NN)C2)nnn1", "bond_dissociation_enthalpy_ev": 3.847}
{"bond": "C-O", "radicals_formed": "CC[O] + [CH2]Oc1cc(C(=O)NC2CCOC(NN)C2)nnn1", "bond_dissociation_enthalpy_ev": 3.781}
{"bond": "C-O", "radicals_formed": "ethyl radical, [CH2]C + NNC1CC(NC(=O)c2cc(OC[O])nnn2)CCO1", "bond_dissociation_enthalpy_ev": 3.630}
{"bond": "N-H", "radicals_formed": "CCOCOc1cc(C(=O)NC2CCOC(N[NH])C2)nnn1 + hydrogen atom, [H]", "bond_dissociation_enthalpy_ev": 3.588}
{"bond": "C-O", "radicals_formed": "[CH2]OCC + NNC1CC(NC(=O)c2cc([O])nnn2)CCO1", "bond_dissociation_enthalpy_ev": 3.586}
{"bond": "N-H", "radicals_formed": "CCOCOc1cc(C(=O)NC2CCOC([N]N)C2)nnn1 + hydrogen atom, [H]", "bond_dissociation_enthalpy_ev": 3.504}
{"bond": "C-N", "radicals_formed": "CCOCOc1cc(C(=O)NC2C[CH]OCC2)nnn1 + [NH]N", "bond_dissociation_enthalpy_ev": 2.983}
{"bond": "N-N", "radicals_formed": "CCOCOc1cc(C(=O)NC2CCOC([NH])C2)nnn1 + amino radical, [NH2]", "bond_dissociation_enthalpy_ev": 2.822}

**CCOCOc1ccsc1CCO**

{"bond": "C-H", "radicals_formed": "CCOCOc1c[c]sc1CCO + hydrogen atom, [H]", "bond_dissociation_enthalpy_ev": 5.096}
{"bond": "C-H", "radicals_formed": "CCOCOc1[c]csc1CCO + hydrogen atom, [H]", "bond_dissociation_enthalpy_ev": 5.019}
{"bond": "C-C", "radicals_formed": "CCOCOc1[c]scc1 + [CH2]CO", "bond_dissociation_enthalpy_ev": 4.773}
{"bond": "O-H", "radicals_formed": "CCOCOc1ccsc1CC[O] + hydrogen atom, [H]", "bond_dissociation_enthalpy_ev": 4.596}
{"bond": "C-H", "radicals_formed": "[CH2]COCOc1ccsc1CCO + hydrogen atom, [H]", "bond_dissociation_enthalpy_ev": 4.454}
{"bond": "C-O", "radicals_formed": "CCOC[O] + OCCc1[c]ccs1", "bond_dissociation_enthalpy_ev": 4.386}
{"bond": "C-H", "radicals_formed": "CCO[CH]Oc1ccsc1CCO + hydrogen atom, [H]", "bond_dissociation_enthalpy_ev": 4.277}
{"bond": "C-H", "radicals_formed": "C[CH]OCOc1ccsc1CCO + hydrogen atom, [H]", "bond_dissociation_enthalpy_ev": 4.184}
{"bond": "C-O", "radicals_formed": "[CH2]Cc1sccc1OCOCC + hydroxyl radical, [OH]", "bond_dissociation_enthalpy_ev": 4.183}
{"bond": "C-H", "radicals_formed": "CCOCOc1ccsc1C[CH]O + hydrogen atom, [H]", "bond_dissociation_enthalpy_ev": 4.088}
{"bond": "C-O", "radicals_formed": "CC[O] + [CH2]Oc1ccsc1CCO", "bond_dissociation_enthalpy_ev": 3.915}
{"bond": "C-C", "radicals_formed": "methyl radical, [CH3] + [CH2]OCOc1ccsc1CCO", "bond_dissociation_enthalpy_ev": 3.869}
{"bond": "C-O", "radicals_formed": "ethyl radical, [CH2]C + [O]COc1ccsc1CCO", "bond_dissociation_enthalpy_ev": 3.764}
{"bond": "C-H", "radicals_formed": "CCOCOc1ccsc1[CH]CO + hydrogen atom, [H]", "bond_dissociation_enthalpy_ev": 3.749}
{"bond": "C-C", "radicals_formed": "[CH2]c1sccc1OCOCC + [CH2]O", "bond_dissociation_enthalpy_ev": 3.133}
{"bond": "C-O", "radicals_formed": "[CH2]OCC + [O]c1ccsc1CCO", "bond_dissociation_enthalpy_ev": 2.669}

**CCOCOc1nnnc(F)c1N**

{"bond": "C-F", "radicals_formed": "CCOCOc1nnn[c]c1N + fluorine atom, [F]", "bond_dissociation_enthalpy_ev": 5.395}
{"bond": "C-N", "radicals_formed": "CCOCOc1[c]c(F)nnn1 + amino radical, [NH2]", "bond_dissociation_enthalpy_ev": 4.751}
{"bond": "C-O", "radicals_formed": "CCOC[O] + Nc1[c]nnnc1F", "bond_dissociation_enthalpy_ev": 4.461}
{"bond": "C-H", "radicals_formed": "[CH2]COCOc1nnnc(F)c1N + hydrogen atom, [H]", "bond_dissociation_enthalpy_ev": 4.456}
{"bond": "C-H", "radicals_formed": "CCO[CH]Oc1nnnc(F)c1N + hydrogen atom, [H]", "bond_dissociation_enthalpy_ev": 4.269}
{"bond": "C-H", "radicals_formed": "C[CH]OCOc1nnnc(F)c1N + hydrogen atom, [H]", "bond_dissociation_enthalpy_ev": 4.187}
{"bond": "N-H", "radicals_formed": "CCOCOc1nnnc(F)c1[NH] + hydrogen atom, [H]", "bond_dissociation_enthalpy_ev": 4.151}
{"bond": "C-O", "radicals_formed": "CC[O] + [CH2]Oc1nnnc(F)c1N", "bond_dissociation_enthalpy_ev": 3.898}
{"bond": "C-C", "radicals_formed": "methyl radical, [CH3] + [CH2]OCOc1nnnc(F)c1N", "bond_dissociation_enthalpy_ev": 3.860}
{"bond": "C-O", "radicals_formed": "ethyl radical, [CH2]C + Nc1c(F)nnnc1OC[O]", "bond_dissociation_enthalpy_ev": 3.693}
{"bond": "C-O", "radicals_formed": "[CH2]OCC + Nc1c([O])nnnc1F", "bond_dissociation_enthalpy_ev": 3.063}

**CCOCP(C)C(F)(F)c1nc(C(F)F)ns1**

{"bond": "C-F", "radicals_formed": "CCOCP(C)C(F)(F)c1nc([CH]F)ns1 + fluorine atom, [F]", "bond_dissociation_enthalpy_ev": 4.739}
{"bond": "C-C", "radicals_formed": "CCOCP(C)C(F)(F)c1n[c]ns1 + F[CH]F", "bond_dissociation_enthalpy_ev": 4.585}
{"bond": "C-H", "radicals_formed": "[CH2]COCP(C)C(F)(F)c1nc(C(F)F)ns1 + hydrogen atom, [H]", "bond_dissociation_enthalpy_ev": 4.441}
{"bond": "C-F", "radicals_formed": "CCOCP(C)[C](F)c1nc(C(F)F)ns1 + fluorine atom, [F]", "bond_dissociation_enthalpy_ev": 4.404}
{"bond": "C-C", "radicals_formed": "CCOCP(C)[C](F)F + FC(F)c1n[c]sn1", "bond_dissociation_enthalpy_ev": 4.378}
{"bond": "C-H", "radicals_formed": "[CH2]P(COCC)C(F)(F)c1nc(C(F)F)ns1 + hydrogen atom, [H]", "bond_dissociation_enthalpy_ev": 4.255}
{"bond": "C-H", "radicals_formed": "CCOCP(C)C(F)(F)c1nc([C](F)F)ns1 + hydrogen atom, [H]", "bond_dissociation_enthalpy_ev": 4.180}
{"bond": "C-H", "radicals_formed": "C[CH]OCP(C)C(F)(F)c1nc(C(F)F)ns1 + hydrogen atom, [H]", "bond_dissociation_enthalpy_ev": 4.143}
{"bond": "C-H", "radicals_formed": "CCO[CH]P(C)C(F)(F)c1nc(C(F)F)ns1 + hydrogen atom, [H]", "bond_dissociation_enthalpy_ev": 3.848}
{"bond": "C-C", "radicals_formed": "methyl radical, [CH3] + [CH2]OCP(C)C(F)(F)c1nc(C(F)F)ns1", "bond_dissociation_enthalpy_ev": 3.813}
{"bond": "C-O", "radicals_formed": "ethyl radical, [CH2]C + CP(C[O])C(F)(F)c1nc(C(F)F)ns1", "bond_dissociation_enthalpy_ev": 3.595}
{"bond": "C-O", "radicals_formed": "CC[O] + [CH2]P(C)C(F)(F)c1nc(C(F)F)ns1", "bond_dissociation_enthalpy_ev": 3.484}
{"bond": "C-P", "radicals_formed": "CCOC[P]C(F)(F)c1nc(C(F)F)ns1 + methyl radical, [CH3]", "bond_dissociation_enthalpy_ev": 3.295}
{"bond": "C-P", "radicals_formed": "[CH2]OCC + C[P]C(F)(F)c1nc(C(F)F)ns1", "bond_dissociation_enthalpy_ev": 3.004}
{"bond": "C-P", "radicals_formed": "CCOC[P]C + F[C](F)c1nc(C(F)F)ns1", "bond_dissociation_enthalpy_ev": 2.938}